# Calculated enthalpies of homolysis (gas phase, 298.15 K, ±1.9 kJ/mol)

## Cc1nccn1C(C)C

bond	radicals formed	enthalpy of homolysis (kJ/mol)
C-N	CC1=NC=C[N]1 + C[CH]C	327.2
C-C	C[CH]n1ccnc1C + [CH3]	346.6
C-H	[CH2]c1nccn1C(C)C + [H]	376.2
C-H	C[C](C)n1ccnc1C + [H]	402.1
C-H	[CH2]C(C)n1ccnc1C + [H]	427.8
C-C	[CH3] + CC(C)n1[c]ncc1	457.6
C-H	Cc1n[c]cn1C(C)C + [H]	489.5
C-H	Cc1nc[c]n1C(C)C + [H]	498.3

## Cc1nccnc1NN

bond	radicals formed	enthalpy of homolysis (kJ/mol)
N-N	Cc1nccnc1[NH] + [NH2]	242.3
N-H	Cc1nccnc1[N]N + [H]	309.9
N-H	Cc1nccnc1N[NH] + [H]	339.9
C-N	Cc1[c]nccn1 + [NH]N	357.2
C-H	[CH2]c1nccnc1NN + [H]	375.7
C-C	[CH3] + NNc1[c]nccn1	415.0
C-H	Cc1nc[c]nc1NN + [H]	453.6
C-H	Cc1n[c]cnc1NN + [H]	458.6

## Cc1ncn(CO)n1

bond	radicals formed	enthalpy of homolysis (kJ/mol)
C-O	[CH2]n1cnc(C)n1 + [OH]	383.2
C-N	CC1=N[N]C=N1 + [CH2]O	387.9
C-H	Cc1ncn([CH]O)n1 + [H]	388.1
C-H	[CH2]c1ncn(CO)n1 + [H]	390.2
O-H	Cc1ncn(C[O])n1 + [H]	451.3
C-C	[CH3] + OCn1cn[c]n1	470.1
C-H	Cc1n[c]n(CO)n1 + [H]	494.6

## Cc1ncnc(Br)n1

bond	radicals formed	enthalpy of homolysis (kJ/mol)
C-Br	Cc1n[c]ncn1 + [Br]	321.6
C-H	[CH2]c1ncnc(Br)n1 + [H]	392.1
C-C	[CH3] + Brc1n[c]ncn1	436.4
C-H	Cc1n[c]nc(Br)n1 + [H]	454.0

## Cc1ncnc(NO)n1

bond	radicals formed	enthalpy of homolysis (kJ/mol)
N-O	Cc1ncnc([NH])n1 + [OH]	270.7
O-H	Cc1ncnc(N[O])n1 + [H]	328.2
N-H	Cc1ncnc([N]O)n1 + [H]	347.9
C-N	Cc1n[c]ncn1 + [NH]O	376.1
C-H	[CH2]c1ncnc(NO)n1 + [H]	394.4
C-C	[CH3] + ONc1n[c]ncn1	432.9
C-H	Cc1n[c]nc(NO)n1 + [H]	451.6

## Cc1ncncc1Cl

bond	radicals formed	enthalpy of homolysis (kJ/mol)
C-H	[CH2]c1ncncc1Cl + [H]	385.8
C-Cl	Cc1[c]cncn1 + [Cl]	405.7
C-C	[CH3] + Clc1[c]ncnc1	428.0
C-H	Cc1ncn[c]c1Cl + [H]	452.5
C-H	Cc1n[c]ncc1Cl + [H]	458.3

## Cc1ncncn1

bond	radicals formed	enthalpy of homolysis (kJ/mol)
C-H	[CH2]c1ncncn1 + [H]	391.6
C-C	[CH3] + [c]1ncncn1	431.3
C-H	Cc1n[c]ncn1 + [H]	450.9